**Computed effects of one substituent (gas phase, 298.15 K, ±2 kJ/mol)**

**Bond dissociation enthalpy**

substituent	molecule	product	bond dissociation enthalpy (kJ/mol)
hydroxy	C#Cc1ccc2cccc(O)c2c1	C#Cc1[c]cc2cccc(O)c2c1 + [H]	476.9
carbamoyl	C#Cc1ccc2cccc(C(N)=O)c2c1	C#Cc1[c]cc2cccc(C(N)=O)c2c1 + [H]	477.2
phenyl	C#Cc1ccc2cccc(-c3ccccc3)c2c1	C#Cc1[c]cc2cccc(-c3ccccc3)c2c1 + [H]	477.2
methyl	C#Cc1ccc2cccc(C)c2c1	C#Cc1[c]cc2cccc(C)c2c1 + [H]	477.3
ethyl	C#Cc1ccc2cccc(CC)c2c1	C#Cc1[c]cc2cccc(CC)c2c1 + [H]	477.4
vinyl	C#Cc1ccc2cccc(C=C)c2c1	C#Cc1[c]cc2cccc(C=C)c2c1 + [H]	477.5
trifluoromethyl	C#Cc1ccc2cccc(C(F)(F)F)c2c1	C#Cc1[c]cc2cccc(C(F)(F)F)c2c1 + [H]	478.3
nitro	C#Cc1ccc2cccc([N+](=O)[O-])c2c1	C#Cc1[c]cc2cccc([N+](=O)[O-])c2c1 + [H]	478.5

**Proton affinity**

substituent	molecule	product	proton affinity (kJ/mol)
fluoro	O=C1OCCC1F	O=C1[OH+]CCC1F	727.1
formyl	O=CC1CCOC1=O	O=CC1CC[OH+]C1=O	741.0
carboxy	O=C(O)C1CCOC1=O	O=C(O)C1CC[OH+]C1=O	743.4
hydroxy	O=C1OCCC1O	O=C1[OH+]CCC1O	745.0
methoxycarbonyl	COC(=O)C1CCOC1=O	COC(=O)C1CC[OH+]C1=O	761.1
methylthio	CSC1CCOC1=O	CSC1CC[OH+]C1=O	769.3
hydroxymethyl	O=C1OCCC1CO	O=C1[OH+]CCC1CO	773.9
benzyl	O=C1OCCC1Cc1ccccc1	O=C1[OH+]CCC1Cc1ccccc1	787.7